**Reaction enthalpies from bond strengths (computed, isolated molecules, 298.15 K, bond dissociation enthalpies in kcal/mol, ±0.5 kcal/mol)**

CCC1CC(C2CC2)OC1=O + F → O=C1OC(C2CC2)CC1F + CC: ΔH 16.1 kcal/mol
  broken: C-C in CCC1CC(C2CC2)OC1=O 84.6, F-H in F 136.3
  formed: C-F in O=C1OC(C2CC2)CC1F 103.8, C-H in CC 101.0

C#Cc1nc2ccc(C(=O)O)cc2[nH]1 + N → NO + C#Cc1nc2ccc(C=O)cc2[nH]1: ΔH 61.9 kcal/mol
  broken: O-C in C#Cc1nc2ccc(C(=O)O)cc2[nH]1 109.4, N-H in N 107.2
  formed: O-N in NO 63.6, C-H in C#Cc1nc2ccc(C=O)cc2[nH]1 91.1

c1cnnc(CSc2cc3nscc3cn2)c1 + CCl → CSc1cc2nscc2cn1 + ClCc1cccnn1: ΔH 1.2 kcal/mol
  broken: S-C in c1cnnc(CSc2cc3nscc3cn2)c1 61.2, C-Cl in CCl 83.6
  formed: S-C in CSc1cc2nscc2cn1 70.9, C-Cl in ClCc1cccnn1 72.7

C#Cc1ccc(C)o1 + O → C#Cc1ccc(O)o1 + C: ΔH 8.6 kcal/mol
  broken: C-C in C#Cc1ccc(C)o1 113.3, O-H in O 118.6
  formed: C-O in C#Cc1ccc(O)o1 118.6, C-H in C 104.7

C=CN(C)CCC(=O)O + CCl → CCC(=O)O + C=CN(C)CCl: ΔH -5.8 kcal/mol
  broken: C-C in C=CN(C)CCC(=O)O 76.2, C-Cl in CCl 83.6
  formed: C-C in CCC(=O)O 86.7, C-Cl in C=CN(C)CCl 78.9

COC(=O)CC(=O)CO + C → COCC(=O)CC(=O)OC + [H][H]: ΔH 23.8 kcal/mol
  broken: O-H in COC(=O)CC(=O)CO 106.6, C-H in C 104.7
  formed: O-C in COCC(=O)CC(=O)OC 83.4, H-H in [H][H] 104.1

COC(=O)CC(C)OC(=O)Cc1ccco1 + F → CF + COC(=O)CCOC(=O)Cc1ccco1: ΔH 18.7 kcal/mol
  broken: C-C in COC(=O)CC(C)OC(=O)Cc1ccco1 91.6, F-H in F 136.3
  formed: C-F in CF 110.3, C-H in COC(=O)CCOC(=O)Cc1ccco1 98.9